## Calculated conformers (gas phase, atoms numbered as in the SMILES, hydrogens last, ±0.1 kcal/mol)

### C#C[C@H]1CS[C@H](C(C)(C)C)NC[C@@H](OC)[C@H]1[Si](C)(C)C

{"conformer": "1", "shape": "S5-C6-C7-C8 57°; C12-C13-O14-C15 -72°; C13-C16-Si17-C18 -42°", "energy_above_the_lowest_kcal_per_mol": 0.00}
{"conformer": "2", "shape": "S5-C6-C7-C8 -179°; C12-C13-O14-C15 -150°; C13-C16-Si17-C18 -10°", "energy_above_the_lowest_kcal_per_mol": 1.83}
{"conformer": "3", "shape": "S5-C6-C7-C8 60°; C12-C13-O14-C15 45°; C13-C16-Si17-C18 -47°", "energy_above_the_lowest_kcal_per_mol": 3.21}

### C#C[C@H]1CS[C@@H](C(C)(C)C)NC[C@H](OC)[C@@H]1[Si](C)(C)C

{"conformer": "1", "shape": "S5-C6-C7-C8 68°; C12-C13-O14-C15 67°; C13-C16-Si17-C18 167°", "energy_above_the_lowest_kcal_per_mol": 0.00}
{"conformer": "2", "shape": "S5-C6-C7-C8 62°; C12-C13-O14-C15 79°; C13-C16-Si17-C18 55°", "energy_above_the_lowest_kcal_per_mol": 1.61}
{"conformer": "3", "shape": "S5-C6-C7-C8 60°; C12-C13-O14-C15 65°; C13-C16-Si17-C18 165°", "energy_above_the_lowest_kcal_per_mol": 1.96}
{"conformer": "4", "shape": "S5-C6-C7-C8 62°; C12-C13-O14-C15 143°; C13-C16-Si17-C18 -75°", "energy_above_the_lowest_kcal_per_mol": 2.18}
{"conformer": "5", "shape": "S5-C6-C7-C8 64°; C12-C13-O14-C15 60°; C13-C16-Si17-C18 -101°", "energy_above_the_lowest_kcal_per_mol": 2.83}

### OCCNC(=S)Nc1ccccc1

{"conformer": "1", "shape": "H14-O1-C2-C3 175°; O1-C2-C3-N4 -60°; C2-C3-N4-C5 -83°; C3-N4-C5-S6 -12°; N4-C5-N7-C8 -4°", "energy_above_the_lowest_kcal_per_mol": 0.00}
{"conformer": "2", "shape": "H14-O1-C2-C3 176°; O1-C2-C3-N4 -57°; C2-C3-N4-C5 -160°; C3-N4-C5-S6 6°; N4-C5-N7-C8 2°", "energy_above_the_lowest_kcal_per_mol": 0.69}
{"conformer": "3", "shape": "H14-O1-C2-C3 -68°; O1-C2-C3-N4 -54°; C2-C3-N4-C5 -169°; C3-N4-C5-S6 5°; N4-C5-N7-C8 -6°", "energy_above_the_lowest_kcal_per_mol": 0.99}
{"conformer": "4", "shape": "H14-O1-C2-C3 75°; O1-C2-C3-N4 -177°; C2-C3-N4-C5 83°; C3-N4-C5-S6 2°; N4-C5-N7-C8 0°", "energy_above_the_lowest_kcal_per_mol": 1.52}
{"conformer": "5", "shape": "H14-O1-C2-C3 161°; O1-C2-C3-N4 -71°; C2-C3-N4-C5 100°; C3-N4-C5-S6 156°; N4-C5-N7-C8 177°; hydrogen bond N7-H···O1 1.94 Å", "energy_above_the_lowest_kcal_per_mol": 2.27}

### C=Cc1ccc(C(F)(F)F)cn1

{"conformer": "1", "shape": "C1-C2-C3-C4 180°; C5-C6-C7-F8 -95°", "energy_above_the_lowest_kcal_per_mol": 0.00}
{"conformer": "2", "shape": "C1-C2-C3-C4 15°; C5-C6-C7-F8 -24°", "energy_above_the_lowest_kcal_per_mol": 0.79}

### C=CC(=C)c1ccc(OC)cc1

{"conformer": "1", "shape": "C1-C2-C3-C4 180°; C2-C3-C5-C6 -89°; C7-C8-O9-C10 -179°", "energy_above_the_lowest_kcal_per_mol": 0.00}
{"conformer": "2", "shape": "C1-C2-C3-C4 41°; C2-C3-C5-C6 -149°; C7-C8-O9-C10 -179°", "energy_above_the_lowest_kcal_per_mol": 0.49}
{"conformer": "3", "shape": "C1-C2-C3-C4 40°; C2-C3-C5-C6 -147°; C7-C8-O9-C10 0°", "energy_above_the_lowest_kcal_per_mol": 0.58}

### N#CCC[C@H](C(=O)O)c1ccc(F)cc1

{"conformer": "1", "shape": "C2-C3-C4-C5 56°; C3-C4-C5-C6 178°; C4-C5-C6-O7 -28°; C5-C6-O8-H21 177°; C4-C5-C9-C10 67°", "energy_above_the_lowest_kcal_per_mol": 0.00}
{"conformer": "2", "shape": "C2-C3-C4-C5 -59°; C3-C4-C5-C6 -63°; C4-C5-C6-O7 -23°; C5-C6-O8-H21 177°; C4-C5-C9-C10 -113°", "energy_above_the_lowest_kcal_per_mol": 0.38}
{"conformer": "3", "shape": "C2-C3-C4-C5 -176°; C3-C4-C5-C6 -63°; C4-C5-C6-O7 -28°; C5-C6-O8-H21 176°; C4-C5-C9-C10 -114°", "energy_above_the_lowest_kcal_per_mol": 1.51}
{"conformer": "4", "shape": "C2-C3-C4-C5 178°; C3-C4-C5-C6 -179°; C4-C5-C6-O7 -32°; C5-C6-O8-H21 177°; C4-C5-C9-C10 61°", "energy_above_the_lowest_kcal_per_mol": 1.61}
{"conformer": "5", "shape": "C2-C3-C4-C5 57°; C3-C4-C5-C6 -176°; C4-C5-C6-O7 137°; C5-C6-O8-H21 -178°; C4-C5-C9-C10 -116°", "energy_above_the_lowest_kcal_per_mol": 1.74}